**Enthalpies of homolysis of CN(C)c1cc2cccc(Br)c2[nH]1 (calculated, isolated molecules, 298.15 K, ±2 kJ/mol)**

bond: radicals formed | enthalpy of homolysis (kJ/mol)
C-N: methyl radical, [CH3] + C[N]c1cc2cccc(Br)c2[nH]1 | 263.8
C-N: C[N]C + Brc1cccc2c[c][nH]c12 | 432.2
C-Br: CN(C)c1cc2ccc[c]c2[nH]1 + bromine atom, [Br] | 354.4
C-H: [CH2]N(C)c1cc2cccc(Br)c2[nH]1 + hydrogen atom, [H] | 381.4
C-H: CN(C)c1[c]c2cccc(Br)c2[nH]1 + hydrogen atom, [H] | 502.4
C-H: CN(C)c1cc2[c]ccc(Br)c2[nH]1 + hydrogen atom, [H] | 474.9
C-H: CN(C)c1cc2c[c]cc(Br)c2[nH]1 + hydrogen atom, [H] | 472.5
C-H: CN(C)c1cc2cc[c]c(Br)c2[nH]1 + hydrogen atom, [H] | 478.4
N-H: CN(C)C1=Cc2cccc(Br)c2[N]1 + hydrogen atom, [H] | 349.5